Calculated proton affinities (gas phase, 298.15 K, ±0.02 eV)

NC1CCOCN1

ion formed	atom	proton affinity (eV)
NC1CCOC[NH2+]1	N	9.696
[NH3+]C1CCOCN1	N	9.421

NC1CCSC1

ion formed	atom	proton affinity (eV)
[NH3+]C1CCSC1	N	9.539
NC1CC[SH+]C1	S	9.057

NC1CCSCC1

ion formed	atom	proton affinity (eV)
[NH3+]C1CCSCC1	N	9.547
NC1CC[SH+]CC1	S	8.879

NC1CCSCCCN1

ion formed	atom	proton affinity (eV)
NC1CCSCCC[NH2+]1	N	10.242
[NH3+]C1CCSCCCN1	N	9.822
NC1CC[SH+]CCCN1	S	9.141

NC1CNC(NO)C1

ion formed	atom	proton affinity (eV)
NC1C[NH2+]C(NO)C1	N	10.046
[NH3+]C1CNC(NO)C1	N	9.999
NC1CNC([NH2+]O)C1	N	9.965

NC1CNCC(O)C1

ion formed	atom	proton affinity (eV)
[NH3+]C1CNCC(O)C1	N	10.040
NC1C[NH2+]CC(O)C1	N	9.909

NC1CNc2snnc21

ion formed	atom	proton affinity (eV)
NC1CNc2s[nH+]nc21	N	9.511
NC1CNc2sn[nH+]c21	N	9.438
[NH3+]C1CNc2snnc21	N	9.302
NC1C[NH2+]c2snnc21	N	8.841

NC1COCCC1Br

ion formed	atom	proton affinity (eV)
[NH3+]C1COCCC1Br	N	9.523
NC1C[OH+]CCC1Br	O	8.373

NC1CSCC1CCO

ion formed	atom	proton affinity (eV)
[NH3+]C1CSCC1CCO	N	9.961
NC1C[SH+]CC1CCO	S	9.011

NC1NCCCC1Cl

ion formed	atom	proton affinity (eV)
NC1[NH2+]CCCC1Cl	N	9.853
[NH3+]C1NCCCC1Cl	N	9.472

NC1OC(C=NO)CS1

ion formed	atom	proton affinity (eV)
[NH3+]C1OC(C=NO)CS1	N	9.561

NC1ONCC1S

ion formed	atom	proton affinity (eV)
[NH3+]C1ONCC1S	N	9.469
NC1O[NH2+]CC1S	N	9.442
NC1ONCC1[SH2+]	S	8.383